Conformers, computed (gas phase, atoms numbered as in the SMILES, hydrogens last, machine-learned potential, ±0.1 kcal/mol):

CC#CCOCOCc1cccs1:

{"conformer": "1", "shape": "C3-C4-O5-C6 -67°; C4-O5-C6-O7 -67°; O5-C6-O7-C8 -64°; C6-O7-C8-C9 -64°; O7-C8-C9-C10 113°", "delta_e_kcal_per_mol": 0.00}
{"conformer": "2", "shape": "C3-C4-O5-C6 178°; C4-O5-C6-O7 -66°; O5-C6-O7-C8 -62°; C6-O7-C8-C9 -64°; O7-C8-C9-C10 114°", "delta_e_kcal_per_mol": 0.90}
{"conformer": "3", "shape": "C3-C4-O5-C6 -66°; C4-O5-C6-O7 -66°; O5-C6-O7-C8 -69°; C6-O7-C8-C9 172°; O7-C8-C9-C10 116°", "delta_e_kcal_per_mol": 1.02}
{"conformer": "4", "shape": "C3-C4-O5-C6 -66°; C4-O5-C6-O7 -65°; O5-C6-O7-C8 -68°; C6-O7-C8-C9 170°; O7-C8-C9-C10 109°", "delta_e_kcal_per_mol": 1.03}
{"conformer": "5", "shape": "C3-C4-O5-C6 -178°; C4-O5-C6-O7 -65°; O5-C6-O7-C8 -65°; C6-O7-C8-C9 -178°; O7-C8-C9-C10 32°", "delta_e_kcal_per_mol": 2.81}

CC(=O)CCOCOCC(=O)O:

{"conformer": "1", "shape": "C1-C2-C4-C5 -154°; C2-C4-C5-O6 80°; C4-C5-O6-C7 -73°; C5-O6-C7-O8 91°; O6-C7-O8-C9 72°", "delta_e_kcal_per_mol": 0.00}
{"conformer": "2", "shape": "C1-C2-C4-C5 176°; C2-C4-C5-O6 -180°; C4-C5-O6-C7 177°; C5-O6-C7-O8 68°; O6-C7-O8-C9 66°", "delta_e_kcal_per_mol": 0.35}
{"conformer": "3", "shape": "C1-C2-C4-C5 -112°; C2-C4-C5-O6 61°; C4-C5-O6-C7 176°; C5-O6-C7-O8 -77°; O6-C7-O8-C9 -65°", "delta_e_kcal_per_mol": 0.83}
{"conformer": "4", "shape": "C1-C2-C4-C5 144°; C2-C4-C5-O6 -77°; C4-C5-O6-C7 120°; C5-O6-C7-O8 -76°; O6-C7-O8-C9 166°; hydrogen bond O12-H···O3 1.84 Å", "delta_e_kcal_per_mol": 0.93}
{"conformer": "5", "shape": "C1-C2-C4-C5 -59°; C2-C4-C5-O6 -46°; C4-C5-O6-C7 -61°; C5-O6-C7-O8 -62°; O6-C7-O8-C9 -65°; hydrogen bond O12-H···O8 1.93 Å", "delta_e_kcal_per_mol": 1.98}

CC(=O)CCOCOCC(N)=O:

{"conformer": "1", "shape": "C1-C2-C4-C5 -107°; C2-C4-C5-O6 69°; C4-C5-O6-C7 -180°; C5-O6-C7-O8 82°; O6-C7-O8-C9 66°; hydrogen bond N11-H···O3 2.27 Å", "delta_e_kcal_per_mol": 0.00}
{"conformer": "2", "shape": "C1-C2-C4-C5 -105°; C2-C4-C5-O6 68°; C4-C5-O6-C7 -125°; C5-O6-C7-O8 70°; O6-C7-O8-C9 179°; hydrogen bond N11-H···O3 2.04 Å", "delta_e_kcal_per_mol": 1.12}
{"conformer": "3", "shape": "C1-C2-C4-C5 -157°; C2-C4-C5-O6 70°; C4-C5-O6-C7 -166°; C5-O6-C7-O8 66°; O6-C7-O8-C9 67°", "delta_e_kcal_per_mol": 1.14}
{"conformer": "4", "shape": "C1-C2-C4-C5 158°; C2-C4-C5-O6 -82°; C4-C5-O6-C7 71°; C5-O6-C7-O8 -84°; O6-C7-O8-C9 170°", "delta_e_kcal_per_mol": 1.55}
{"conformer": "5", "shape": "C1-C2-C4-C5 -42°; C2-C4-C5-O6 -58°; C4-C5-O6-C7 179°; C5-O6-C7-O8 67°; O6-C7-O8-C9 65°", "delta_e_kcal_per_mol": 2.33}

CC(=O)CCOCOCCC(C)=O:

{"conformer": "1", "shape": "C1-C2-C4-C5 -149°; C2-C4-C5-O6 68°; C4-C5-O6-C7 -173°; C5-O6-C7-O8 65°; O6-C7-O8-C9 64°", "delta_e_kcal_per_mol": 0.00}
{"conformer": "2", "shape": "C1-C2-C4-C5 -155°; C2-C4-C5-O6 84°; C4-C5-O6-C7 -68°; C5-O6-C7-O8 79°; O6-C7-O8-C9 70°", "delta_e_kcal_per_mol": 2.23}
{"conformer": "3", "shape": "C1-C2-C4-C5 57°; C2-C4-C5-O6 46°; C4-C5-O6-C7 64°; C5-O6-C7-O8 62°; O6-C7-O8-C9 67°", "delta_e_kcal_per_mol": 3.00}
{"conformer": "4", "shape": "C1-C2-C4-C5 -174°; C2-C4-C5-O6 174°; C4-C5-O6-C7 93°; C5-O6-C7-O8 -67°; O6-C7-O8-C9 -69°", "delta_e_kcal_per_mol": 3.38}
{"conformer": "5", "shape": "C1-C2-C4-C5 -47°; C2-C4-C5-O6 -50°; C4-C5-O6-C7 -87°; C5-O6-C7-O8 69°; O6-C7-O8-C9 72°", "delta_e_kcal_per_mol": 3.76}

CC(=O)CCOCOCCCl:

{"conformer": "1", "shape": "C1-C2-C4-C5 -114°; C2-C4-C5-O6 62°; C4-C5-O6-C7 -177°; C5-O6-C7-O8 -67°; O6-C7-O8-C9 -67°", "delta_e_kcal_per_mol": 0.00}
{"conformer": "2", "shape": "C1-C2-C4-C5 -180°; C2-C4-C5-O6 -177°; C4-C5-O6-C7 -89°; C5-O6-C7-O8 73°; O6-C7-O8-C9 68°", "delta_e_kcal_per_mol": 0.30}
{"conformer": "3", "shape": "C1-C2-C4-C5 111°; C2-C4-C5-O6 -61°; C4-C5-O6-C7 -175°; C5-O6-C7-O8 70°; O6-C7-O8-C9 78°", "delta_e_kcal_per_mol": 0.35}
{"conformer": "4", "shape": "C1-C2-C4-C5 46°; C2-C4-C5-O6 54°; C4-C5-O6-C7 172°; C5-O6-C7-O8 -69°; O6-C7-O8-C9 -75°", "delta_e_kcal_per_mol": 0.81}
{"conformer": "5", "shape": "C1-C2-C4-C5 -43°; C2-C4-C5-O6 -56°; C4-C5-O6-C7 179°; C5-O6-C7-O8 67°; O6-C7-O8-C9 65°", "delta_e_kcal_per_mol": 1.34}

CC(=O)CCOCOCCO:

{"conformer": "1", "shape": "C1-C2-C4-C5 160°; C2-C4-C5-O6 -70°; C4-C5-O6-C7 130°; C5-O6-C7-O8 -157°; O6-C7-O8-C9 75°; hydrogen bond O11-H···O6 1.88 Å", "delta_e_kcal_per_mol": 0.00}
{"conformer": "2", "shape": "C1-C2-C4-C5 -151°; C2-C4-C5-O6 82°; C4-C5-O6-C7 -77°; C5-O6-C7-O8 81°; O6-C7-O8-C9 167°; hydrogen bond O11-H···O3 1.91 Å", "delta_e_kcal_per_mol": 0.44}
{"conformer": "3", "shape": "C1-C2-C4-C5 -159°; C2-C4-C5-O6 83°; C4-C5-O6-C7 -74°; C5-O6-C7-O8 84°; O6-C7-O8-C9 -173°; hydrogen bond O11-H···O8 2.29 Å", "delta_e_kcal_per_mol": 1.71}
{"conformer": "4", "shape": "C1-C2-C4-C5 -121°; C2-C4-C5-O6 64°; C4-C5-O6-C7 -179°; C5-O6-C7-O8 -174°; O6-C7-O8-C9 78°; hydrogen bond O11-H···O6 1.83 Å", "delta_e_kcal_per_mol": 2.30}
{"conformer": "5", "shape": "C1-C2-C4-C5 111°; C2-C4-C5-O6 -63°; C4-C5-O6-C7 -179°; C5-O6-C7-O8 -67°; O6-C7-O8-C9 -76°", "delta_e_kcal_per_mol": 3.07}